# Calculated bond lengths and angles (gas phase, atoms numbered as in the SMILES, hydrogens last)

## C#CCC(=O)/N=C/Cl

| bond | length (Å) |
| --- | --- |
| C1#C2 | 1.204 |
| C2-C3 | 1.460 |
| C3-C4 | 1.518 |
| C4=O5 | 1.203 |
| C4-N6 | 1.413 |
| N6=C7 | 1.255 |
| C7-Cl8 | 1.718 |
| C1-H9 | 1.062 |
| C3-H10 | 1.087 |
| C3-H11 | 1.091 |
| C7-H12 | 1.086 |

| angle | value (degrees) |
| --- | --- |
| C1-C2-C3 | 178.2 |
| C2-C3-C4 | 111.6 |
| C3-C4-O5 | 123.6 |
| C3-C4-N6 | 113.3 |
| O5-C4-N6 | 123.0 |
| C4-N6-C7 | 117.5 |
| N6-C7-Cl8 | 121.2 |

## C#CCC(=O)/N=C/[S@](C)=O

| bond | length (Å) |
| --- | --- |
| C1#C2 | 1.204 |
| C2-C3 | 1.460 |
| C3-C4 | 1.518 |
| C4=O5 | 1.202 |
| C4-N6 | 1.414 |
| N6=C7 | 1.261 |
| C7-S8 | 1.806 |
| S8-C9 | 1.802 |
| S8=O10 | 1.477 |
| C1-H11 | 1.062 |
| C3-H12 | 1.092 |
| C3-H13 | 1.087 |
| C7-H14 | 1.094 |
| C9-H15 | 1.088 |
| C9-H16 | 1.087 |
| C9-H17 | 1.088 |

| angle | value (degrees) |
| --- | --- |
| C1-C2-C3 | 178.7 |
| C2-C3-C4 | 112.6 |
| C3-C4-O5 | 123.5 |
| C3-C4-N6 | 113.3 |
| O5-C4-N6 | 123.0 |
| C4-N6-C7 | 118.4 |
| N6-C7-S8 | 120.2 |
| C7-S8-C9 | 93.8 |
| C7-S8-O10 | 105.9 |
| C9-S8-O10 | 107.7 |